## Calculated bond dissociation enthalpy by substituent (isolated molecules, 298.15 K, machine-learned potential, ±0.6 kcal/mol)

| substituent | molecule | product | bond dissociation enthalpy (kcal/mol) |
| --- | --- | --- | --- |
| cyclobutyl | CP(C)CC(CO)C1CCC1 | [CH2]C(CP(C)C)C1CCC1 + [OH] | 94.3 |
| isopropyl | CC(C)C(CO)CP(C)C | [CH2]C(CP(C)C)C(C)C + [OH] | 94.8 |
| cyclopropyl | CP(C)CC(CO)C1CC1 | [CH2]C(CP(C)C)C1CC1 + [OH] | 95.0 |
| H | CP(C)CCCO | [CH2]CCP(C)C + [OH] | 95.4 |
| aminomethyl | CP(C)CC(CN)CO | [CH2]C(CN)CP(C)C + [OH] | 97.7 |

| substituent | molecule | product | bond dissociation enthalpy (kcal/mol) |
| --- | --- | --- | --- |
| phenyl | O=C(NCc1ccccc1)c1cccc(Br)c1 | O=[C]NCc1ccccc1 + Brc1c[c]ccc1 | 101.1 |
| formyl | O=CCNC(=O)c1cccc(Br)c1 | O=[C]NCC=O + Brc1c[c]ccc1 | 101.8 |
| carboxy | O=C(O)CNC(=O)c1cccc(Br)c1 | O=[C]NCC(=O)O + Brc1c[c]ccc1 | 101.8 |
| hydroxy | O=C(NCO)c1cccc(Br)c1 | O=[C]NCO + Brc1c[c]ccc1 | 102.3 |
| nitro | O=C(NC[N+](=O)[O-])c1cccc(Br)c1 | O=[C]NC[N+](=O)[O-] + Brc1c[c]ccc1 | 103.2 |

| substituent | molecule | product | bond dissociation enthalpy (kcal/mol) |
| --- | --- | --- | --- |
| benzyl | O=S(=O)(NCCc1ccccc1)c1ccccc1 | O=S(=O)(NCCc1ccccc1)c1cc[c]cc1 + [H] | 113.0 |
| cyclopropyl | O=S(=O)(NCC1CC1)c1ccccc1 | O=S(=O)(NCC1CC1)c1cc[c]cc1 + [H] | 113.0 |
| dimethylamino | CN(C)CNS(=O)(=O)c1ccccc1 | CN(C)CNS(=O)(=O)c1cc[c]cc1 + [H] | 113.1 |
| formyl | O=CCNS(=O)(=O)c1ccccc1 | O=CCNS(=O)(=O)c1cc[c]cc1 + [H] | 113.1 |
| hydroxymethyl | O=S(=O)(NCCO)c1ccccc1 | O=S(=O)(NCCO)c1cc[c]cc1 + [H] | 113.1 |